Conformers (calculated, gas phase, atoms numbered as in the SMILES, hydrogens last, from a machine-learned potential, ±0.4 kJ/mol):

CC(=O)O/C=N\OC(=O)COC(F)(F)F:

{"conformer": "1", "shape": "C1-C2-O4-C5 -180°; C2-O4-C5-N6 -179°; C5-N6-O7-C8 178°; N6-O7-C8-O9 179°; O7-C8-C10-O11 179°", "energy_above_the_lowest_kj_per_mol": 0.0}
{"conformer": "2", "shape": "C1-C2-O4-C5 180°; C2-O4-C5-N6 180°; C5-N6-O7-C8 180°; N6-O7-C8-O9 179°; O7-C8-C10-O11 -178°", "energy_above_the_lowest_kj_per_mol": 0.0}
{"conformer": "3", "shape": "C1-C2-O4-C5 -180°; C2-O4-C5-N6 180°; C5-N6-O7-C8 180°; N6-O7-C8-O9 -180°; O7-C8-C10-O11 180°", "energy_above_the_lowest_kj_per_mol": 0.4}
{"conformer": "4", "shape": "C1-C2-O4-C5 -180°; C2-O4-C5-N6 180°; C5-N6-O7-C8 -173°; N6-O7-C8-O9 1°; O7-C8-C10-O11 -11°", "energy_above_the_lowest_kj_per_mol": 1.2}
{"conformer": "5", "shape": "C1-C2-O4-C5 179°; C2-O4-C5-N6 179°; C5-N6-O7-C8 -178°; N6-O7-C8-O9 2°; O7-C8-C10-O11 -177°", "energy_above_the_lowest_kj_per_mol": 2.6}

CC(=O)O/C=N\OC(=O)COc1ccccc1:

{"conformer": "1", "shape": "C1-C2-O4-C5 179°; C2-O4-C5-N6 -175°; C5-N6-O7-C8 148°; N6-O7-C8-O9 -2°; O7-C8-C10-O11 15°", "energy_above_the_lowest_kj_per_mol": 0.0}
{"conformer": "2", "shape": "C1-C2-O4-C5 -180°; C2-O4-C5-N6 -179°; C5-N6-O7-C8 179°; N6-O7-C8-O9 -178°; O7-C8-C10-O11 -179°", "energy_above_the_lowest_kj_per_mol": 6.3}
{"conformer": "3", "shape": "C1-C2-O4-C5 180°; C2-O4-C5-N6 177°; C5-N6-O7-C8 -177°; N6-O7-C8-O9 -1°; O7-C8-C10-O11 174°", "energy_above_the_lowest_kj_per_mol": 7.9}